Computed conformers (gas phase, atoms numbered as in the SMILES, hydrogens last, ±0.4 kJ/mol)

**c1csc(O[C@H]2CN[C@H]3Cc4snnc4[C@@H]32)n1**

conformer: shape | relative energy (kJ/mol)
1: S3-C4-O5-C6 177°; C4-O5-C6-C7 73° | 0.00
2: S3-C4-O5-C6 176°; C4-O5-C6-C7 72° | 1.09
3: S3-C4-O5-C6 168°; C4-O5-C6-C7 167° | 5.55

**c1csc(O[C@H]2CN[C@@H]3Cc4snnc4[C@H]32)n1**

1: S3-C4-O5-C6 175°; C4-O5-C6-C7 78° | 0.00
2: S3-C4-O5-C6 178°; C4-O5-C6-C7 77° | 2.63
3: S3-C4-O5-C6 163°; C4-O5-C6-C7 168° | 2.64
4: S3-C4-O5-C6 162°; C4-O5-C6-C7 168° | 4.72

**c1csc(O[C@H]2CN[C@@H]3Cc4snnc4[C@@H]32)n1**

1: S3-C4-O5-C6 179°; C4-O5-C6-C7 80° | 0.00
2: S3-C4-O5-C6 178°; C4-O5-C6-C7 72° | 8.24
3: S3-C4-O5-C6 -8°; C4-O5-C6-C7 172° | 9.85
4: S3-C4-O5-C6 -170°; C4-O5-C6-C7 -67°; hydrogen bond N8-H···N17 2.18 Å | 10.40
5: S3-C4-O5-C6 11°; C4-O5-C6-C7 80° | 12.27

**c1csc(O[C@H]2Cc3nccnc3CCN2)n1**

1: S3-C4-O5-C6 -177°; C4-O5-C6-C7 171° | 0.00
2: S3-C4-O5-C6 -173°; C4-O5-C6-C7 165°; hydrogen bond N16-H···N17 2.28 Å | 5.30
3: S3-C4-O5-C6 179°; C4-O5-C6-C7 79° | 10.21
4: S3-C4-O5-C6 -177°; C4-O5-C6-C7 170° | 12.40
5: S3-C4-O5-C6 -179°; C4-O5-C6-C7 82° | 12.77